Vibrations (computed, gas phase, harmonic)

NCc1cccc2cc(Cl)[nH]c12, C9H9ClN2

Vibrational wavenumbers, cm⁻¹: 95, 112, 137, 165, 249, 279, 292, 320, 369, 424, 488, 509, 556, 567, 592, 629, 664, 717, 756, 770, 807, 875, 882, 909, 966, 973, 980, 1032, 1080, 1088, 1130, 1176, 1187, 1210, 1266, 1299, 1325, 1353, 1376, 1421, 1443, 1471, 1512, 1525, 1560, 1641, 1654, 1662, 3010, 3053, 3172, 3187, 3204, 3268, 3495, 3582, 3610
Zero-point energy: 4.530 eV
Entropy at 298.15 K (vibrations below 60 cm^-1 counted as 60): 413.3 J/(mol K)
Rotational constants (GHz): 1.296, 0.623, 0.427

NCc1cccc2cc(N)[nH]c12, C9H11N3

Vibrational wavenumbers, cm⁻¹: 98, 133, 145, 185, 227, 252, 298, 320, 339, 396, 471, 515, 549, 565, 588, 601, 636, 667, 726, 753, 763, 792, 798, 877, 886, 901, 968, 980, 1013, 1032, 1083, 1088, 1122, 1174, 1182, 1198, 1239, 1266, 1301, 1332, 1368, 1389, 1422, 1478, 1499, 1513, 1534, 1609, 1642, 1652, 1661, 1675, 3009, 3050, 3170, 3183, 3200, 3248, 3493, 3538, 3581, 3603, 3640
Zero-point energy: 5.245 eV
Entropy at 298.15 K (vibrations below 60 cm^-1 counted as 60): 411.5 J/(mol K)
Rotational constants (GHz): 1.309, 0.916, 0.552

Nc1cc2cccc(-c3ccccc3)c2[nH]1, C14H12N2

Vibrational wavenumbers, cm⁻¹: 53, 76, 91, 138, 205, 211, 239, 288, 294, 339, 364, 408, 427, 474, 502, 554, 562, 607, 619, 636, 647, 652, 714, 727, 752, 755, 770, 794, 810, 866, 875, 902, 937, 947, 971, 993, 1006, 1017, 1019, 1049, 1075, 1098, 1120, 1133, 1173, 1187, 1198, 1202, 1237, 1302, 1313, 1324, 1349, 1367, 1387, 1455, 1484, 1494, 1522, 1543, 1612, 1622, 1639, 1651, 1657, 1677, 3175, 3178, 3180, 3187, 3189, 3196, 3202, 3207, 3250, 3534, 3638, 3656
Zero-point energy: 6.181 eV
Entropy at 298.15 K (vibrations below 60 cm^-1 counted as 60): 461.5 J/(mol K)
Rotational constants (GHz): 0.909, 0.393, 0.288

Nc1cc2cccc(C(=O)O)c2[nH]1, C9H8N2O2

Vibrational wavenumbers, cm⁻¹: 76, 130, 140, 160, 214, 256, 298, 334, 364, 424, 469, 498, 536, 570, 573, 610, 634, 654, 667, 712, 755, 757, 770, 780, 829, 886, 923, 979, 987, 1014, 1079, 1110, 1158, 1187, 1210, 1229, 1252, 1321, 1353, 1393, 1418, 1477, 1504, 1530, 1612, 1640, 1662, 1678, 1760, 3184, 3201, 3220, 3255, 3548, 3639, 3651, 3780
Zero-point energy: 4.404 eV
Entropy at 298.15 K (vibrations below 60 cm^-1 counted as 60): 418.9 J/(mol K)
Rotational constants (GHz): 1.254, 0.715, 0.456

Nc1cc2cccc(F)c2[nH]1, C8H7FN2

Vibrational wavenumbers, cm⁻¹: 133, 184, 209, 223, 280, 322, 363, 392, 464, 540, 551, 583, 591, 617, 651, 723, 740, 770, 792, 797, 880, 885, 966, 1015, 1051, 1071, 1126, 1175, 1196, 1241, 1273, 1330, 1365, 1391, 1474, 1501, 1543, 1613, 1637, 1670, 1695, 3188, 3204, 3218, 3253, 3537, 3640, 3676
Zero-point energy: 3.766 eV
Entropy at 298.15 K (vibrations below 60 cm^-1 counted as 60): 379.6 J/(mol K)
Rotational constants (GHz): 2.109, 0.938, 0.650